Heats of reaction, computed (gas phase, 298.15 K, ±0.5 kcal/mol)

reaction: type; reaction enthalpy (kcal/mol)
CCCC#N + CCF -> CC(F)CCC#N + C (methane): reverse of the exchange of groups with methane; -7.0